Computed bonds broken and formed (isolated molecules, 298.15 K, bond dissociation enthalpies in kcal/mol, ±0.5 kcal/mol):

O=C(Cl)CCl + C -> CCCl + O=CCl: ΔH 4.9 kcal/mol
  broken: C-C in O=C(Cl)CCl 80.6, C-H in C 104.7
  formed: C-C in CCCl 89.2, C-H in O=CCl 91.2

O=C(NO)N[N+](=O)[O-] + N -> NC(=O)N[N+](=O)[O-] + NO: ΔH -2.3 kcal/mol
  broken: C-N in O=C(NO)N[N+](=O)[O-] 78.4, N-H in N 107.2
  formed: C-N in NC(=O)N[N+](=O)[O-] 103.1, N-H in NO 84.8

C=CC1CN1 + Br -> C=CBr + C1CN1: ΔH 10.3 kcal/mol
  broken: C-C in C=CC1CN1 107.7, Br-H in Br 87.2
  formed: C-Br in C=CBr 79.8, C-H in C1CN1 104.8

N#CCCC(N)O + F -> N#CCCC(N)(O)F + [H][H]: ΔH 6.1 kcal/mol
  broken: C-H in N#CCCC(N)O 94.5, F-H in F 136.3
  formed: C-F in N#CCCC(N)(O)F 120.6, H-H in [H][H] 104.1

COC[Si](C)(C)C + S -> CS + C[Si](C)(C)CO: ΔH -4.1 kcal/mol
  broken: C-O in COC[Si](C)(C)C 74.1, S-H in S 90.9
  formed: C-S in CS 74.4, O-H in C[Si](C)(C)CO 94.7